# Conformers, computed (isolated molecules, atoms numbered as in the SMILES, hydrogens last, from a machine-learned potential, ±0.4 kJ/mol)

## CN(CN[C@H](O)[C@H](NO)c1nnno1)CS[C@H]1CC[C@H]2CO[C@H]2C1

conformer: shape, energy above the lowest (kJ/mol)
1: C1-N2-C3-N4 -67°; N2-C3-N4-C5 -53°; C3-N4-C5-O6 -47°; N4-C5-O6-H32 78°; N4-C5-C7-N8 -167°, 0.00
2: C1-N2-C3-N4 -162°; N2-C3-N4-C5 74°; C3-N4-C5-O6 -70°; N4-C5-O6-H32 36°; N4-C5-C7-N8 177°; hydrogen bond O6-H···N2 1.88 Å; hydrogen bond O9-H···O6 2.06 Å, 0.44
3: C1-N2-C3-N4 -172°; N2-C3-N4-C5 84°; C3-N4-C5-O6 62°; N4-C5-O6-H32 -79°; N4-C5-C7-N8 -160°, 6.02
4: C1-N2-C3-N4 -78°; N2-C3-N4-C5 -65°; C3-N4-C5-O6 74°; N4-C5-O6-H32 -36°; N4-C5-C7-N8 77°; hydrogen bond O6-H···N2 1.96 Å, 17.64
5: C1-N2-C3-N4 69°; N2-C3-N4-C5 71°; C3-N4-C5-O6 -76°; N4-C5-O6-H32 47°; N4-C5-C7-N8 -65°; hydrogen bond O6-H···N2 2.01 Å, 22.61

## CN(CN[C@H](O)[C@H](NO)c1nnno1)CS[C@@H]1CC[C@H]2CO[C@@H]2C1

1: C1-N2-C3-N4 159°; N2-C3-N4-C5 -88°; C3-N4-C5-O6 -133°; N4-C5-O6-H32 -81°; N4-C5-C7-N8 62°; S16 on C17 equatorial; C21 on C20 equatorial; O22 on C23 equatorial, 0.00
2: C1-N2-C3-N4 63°; N2-C3-N4-C5 -157°; C3-N4-C5-O6 -65°; N4-C5-O6-H32 -59°; N4-C5-C7-N8 -178°; S16 on C17 equatorial; C21 on C20 equatorial; O22 on C23 equatorial; hydrogen bond O6-H···N11 2.20 Å, 7.28
3: C1-N2-C3-N4 -171°; N2-C3-N4-C5 52°; C3-N4-C5-O6 -178°; N4-C5-O6-H32 -39°; N4-C5-C7-N8 32°; S16 on C17 equatorial; C21 on C20 equatorial; O22 on C23 equatorial, 15.35
4: C1-N2-C3-N4 -66°; N2-C3-N4-C5 -157°; C3-N4-C5-O6 -58°; N4-C5-O6-H32 -54°; N4-C5-C7-N8 -176°; S16 on C17 equatorial; C21 on C20 equatorial; O22 on C23 equatorial, 15.67

## CN(CN[C@H](O)[C@@H](NO)c1nnno1)CS[C@H]1CC[C@H]2CO[C@H]2C1

1: C1-N2-C3-N4 -171°; N2-C3-N4-C5 61°; C3-N4-C5-O6 -67°; N4-C5-O6-H32 49°; N4-C5-C7-N8 -56°; hydrogen bond N4-H···N11 2.18 Å; hydrogen bond O6-H···N2 2.03 Å, 0.00
2: C1-N2-C3-N4 -76°; N2-C3-N4-C5 -80°; C3-N4-C5-O6 -67°; N4-C5-O6-H32 162°; N4-C5-C7-N8 61°; hydrogen bond O6-H···N11 2.29 Å; hydrogen bond O9-H···O6 2.13 Å, 19.52
3: C1-N2-C3-N4 74°; N2-C3-N4-C5 59°; C3-N4-C5-O6 -73°; N4-C5-O6-H32 51°; N4-C5-C7-N8 -53°; hydrogen bond O6-H···N2 2.04 Å, 20.22
4: C1-N2-C3-N4 69°; N2-C3-N4-C5 -171°; C3-N4-C5-O6 -70°; N4-C5-O6-H32 79°; N4-C5-C7-N8 -176°, 20.91
5: C1-N2-C3-N4 -68°; N2-C3-N4-C5 -70°; C3-N4-C5-O6 -138°; N4-C5-O6-H32 -84°; N4-C5-C7-N8 63°, 20.92

## CN(CN[C@]12CCCC[C@H]1SCC2)C(=O)c1ccccc1

1: C1-N2-C3-N4 -53°; N2-C3-N4-C5 -103°; C3-N4-C5-C6 178°; C1-N2-C14-O15 5°; N2-C14-C16-C17 -138°; N4 on C5 axial; C13 on C5 equatorial; S11 on C10 axial, 0.00
2: C1-N2-C3-N4 -63°; N2-C3-N4-C5 -87°; C3-N4-C5-C6 -162°; C1-N2-C14-O15 167°; N2-C14-C16-C17 -51°; N4 on C5 axial; C13 on C5 equatorial; S11 on C10 axial, 1.47
3: C1-N2-C3-N4 96°; N2-C3-N4-C5 -172°; C3-N4-C5-C6 -51°; C1-N2-C14-O15 -176°; N2-C14-C16-C17 125°; N4 on C5 axial; C13 on C5 equatorial; S11 on C10 axial, 2.59
4: C1-N2-C3-N4 76°; N2-C3-N4-C5 164°; C3-N4-C5-C6 176°; C1-N2-C14-O15 4°; N2-C14-C16-C17 -56°; N4 on C5 axial; C13 on C5 equatorial; S11 on C10 axial, 7.20
5: C1-N2-C3-N4 126°; N2-C3-N4-C5 -66°; C3-N4-C5-C6 -58°; C1-N2-C14-O15 165°; N2-C14-C16-C17 -45°, 16.40

## CN(CN[C@]12CCCC[C@@H]1SCC2)C(=O)c1ccccc1

1: C1-N2-C3-N4 -77°; N2-C3-N4-C5 176°; C3-N4-C5-C6 -75°; C1-N2-C14-O15 152°; N2-C14-C16-C17 142°; N4 on C5 axial; C13 on C5 equatorial; S11 on C10 equatorial, 0.00
2: C1-N2-C3-N4 -80°; N2-C3-N4-C5 -74°; C3-N4-C5-C6 -60°; C1-N2-C14-O15 -167°; N2-C14-C16-C17 50°; N4 on C5 axial; C13 on C5 equatorial; S11 on C10 equatorial, 3.41
3: C1-N2-C3-N4 -88°; N2-C3-N4-C5 -173°; C3-N4-C5-C6 -70°; C1-N2-C14-O15 178°; N2-C14-C16-C17 60°; N4 on C5 axial; C13 on C5 equatorial; S11 on C10 equatorial, 6.93

## CN(CNN)C1CCCC1

1: C1-N2-C3-N4 74°; N2-C3-N4-N5 52°; C3-N4-N5-H17 89°; C1-N2-C6-C7 -54°, 0.00
2: C1-N2-C3-N4 -144°; N2-C3-N4-N5 50°; C3-N4-N5-H17 88°; C1-N2-C6-C7 177°, 3.62
3: C1-N2-C3-N4 -79°; N2-C3-N4-N5 -51°; C3-N4-N5-H17 28°; C1-N2-C6-C7 48°, 4.00
4: C1-N2-C3-N4 69°; N2-C3-N4-N5 74°; C3-N4-N5-H17 -80°; C1-N2-C6-C7 -173°, 5.85
5: C1-N2-C3-N4 -160°; N2-C3-N4-N5 48°; C3-N4-N5-H17 91°; C1-N2-C6-C7 70°, 7.69